Proton affinities (calculated, isolated molecules, 298.15 K, from a machine-learned potential, ±0.5 kcal/mol)

OCc1nc2ccc(C3CC3)cc2[nH]1

ion formed,atom,proton affinity (kcal/mol)
OCc1[nH]c2cc(C3CC3)ccc2[nH+]1,N,233.9

OCc1nc2ccc(F)cc2[nH]1

ion formed,atom,proton affinity (kcal/mol)
OCc1[nH]c2cc(F)ccc2[nH+]1,N,227.8

OCc1nc2ccc(O)cc2[nH]1

ion formed,atom,proton affinity (kcal/mol)
OCc1[nH]c2cc(O)ccc2[nH+]1,N,232.1
OCc1nc2ccc([OH2+])cc2[nH]1,O,184.2

OCc1nc2ccccc2[nH]1

ion formed,atom,proton affinity (kcal/mol)
OCc1[nH]c2ccccc2[nH+]1,N,231.3